**Electron affinities of radicals (computed, gas phase, 298.15 K, machine-learned potential, ±2 kJ/mol)**

| radical | anion | electron affinity (kJ/mol) |
| --- | --- | --- |
| CO[C]1C(=O)OCC1[SiH3] | CO[C-]1C(=O)OCC1[SiH3] | 146.2 |
| COC[C]1C(=O)OCC1C=O | COC[C-]1C(=O)OCC1C=O | 219.7 |
| COCC1[C](C=O)COC1=O | COCC1C(=O)OC[C-]1C=O | 223.9 |